Distorted molecules: calculated positions (pm) and forces (nN, ±0.014); atoms in the order of the SMILES, hydrogens last

CC(C)[C@H]1CC[C@@H]1C1CC1

Energy above the relaxed shape: 226 zJ

{"atoms": ["C", "C", "C", "C", "C", "C", "C", "C", "C", "C", "H", "H", "H", "H", "H", "H", "H", "H", "H", "H", "H", "H", "H", "H", "H", "H", "H", "H"],
 "positions": [[-116.9, -77.2, -180.8], [-11.5, 25.1, -174.0], [89.8, 24.1, -289.8], [77.2, 13.2, -45.5], [185.9, 120.8, -9.9], [141.4, 93.4, 144.7], [8.5, 35.4, 92.7], [-44.6, -78.3, 179.8], [-187.1, -98.0, 171.6], [-118.4, -46.1, 299.0], [-62.3, -173.7, -189.1], [-173.6, -60.0, -277.6], [-182.3, -68.1, -98.6], [-55.9, 121.4, -167.2], [165.0, 106.6, -280.9], [36.4, 45.8, -390.5], [140.0, -77.5, -309.3], [114.9, -92.0, -43.4], [283.1, 101.8, -42.9], [157.5, 214.3, -44.2], [141.9, 186.5, 206.7], [205.0, 18.9, 184.1], [-68.6, 115.8, 77.1], [17.6, -162.4, 178.7], [-226.1, -210.8, 179.9], [-257.5, -33.2, 123.5], [-144.2, 60.1, 322.5], [-110.9, -116.3, 391.2]],
 "forces": [[0.632, -1.236, -4.259], [5.086, 0.982, 1.532], [-0.903, -0.175, -3.93], [-1.646, -1.822, -0.02], [-3.412, -4.203, 3.057], [0.385, 4.316, -3.062], [0.604, 1.104, 0.827], [2.047, 3.565, -4.805], [-4.048, -6.637, 2.722], [-2.437, -0.042, 4.562], [-1.463, 0.243, 0.48], [0.644, -0.728, 1.792], [-1.187, -0.623, 1.438], [-0.667, 1.819, -0.284], [-0.749, -1.511, 0.195], [1.08, -0.488, 2.396], [-0.922, 2.35, 1.164], [0.505, 1.155, -0.203], [2.626, -0.723, -0.304], [-1.211, 3.054, -0.759], [-0.191, -1.555, -0.373], [0.879, -1.3, 1.033], [0.86, -0.986, 0.784], [1.265, -1.895, 0.164], [1.283, 4.321, -0.444], [0.312, 0.497, -0.57], [0.961, -1.715, -0.232], [-0.336, 2.236, -2.899]]}

C/N=C(\CCC(=O)O)N(C)C

Energy above the relaxed shape: 47 zJ

{"atoms": ["C", "N", "C", "C", "C", "C", "O", "O", "N", "C", "C", "H", "H", "H", "H", "H", "H", "H", "H", "H", "H", "H", "H", "H", "H"],
 "positions": [[171.7, 220.2, -51.7], [115.8, 110.2, -126.1], [56.6, 17.8, -59.9], [39.7, 4.8, 87.7], [-102.5, 40.1, 129.2], [-126.2, 31.3, 274.4], [-51.2, -13.8, 358.2], [-250.4, 69.5, 311.4], [-7.4, -83.0, -136.5], [10.0, -81.2, -282.2], [-15.4, -216.8, -79.2], [98.2, 267.5, 16.9], [261.3, 191.0, 7.8], [205.0, 293.4, -123.8], [64.5, -92.1, 125.1], [106.9, 79.3, 136.2], [-133.3, 142.3, 93.9], [-175.1, -28.0, 81.1], [-257.7, 61.5, 404.7], [117.2, -107.9, -307.7], [-4.5, 17.9, -320.1], [-56.3, -150.1, -323.3], [-54.4, -218.6, 19.0], [81.6, -268.9, -78.2], [-82.8, -276.0, -142.3]],
 "forces": [[0.503, 0.447, 1.063], [-0.278, -0.601, 0.887], [-0.598, -1.793, -3.131], [0.54, 3.074, 1.182], [-1.3, 1.016, -1.895], [-0.212, -1.261, 3.025], [0.353, 0.447, -1.03], [-0.252, 0.914, -3.142], [0.012, 0.541, 1.065], [4.207, 0.985, 2.379], [0.501, -0.458, -2.472], [0.685, -0.197, -0.539], [-0.912, 0.157, -0.459], [0.042, 0.535, -0.002], [0.486, -0.843, 0.279], [-0.56, -1.246, -0.415], [0.614, -1.379, 0.457], [0.373, 0.402, 0.255], [0.186, -0.406, 2.045], [-1.68, 0.163, 0.128], [-0.414, 0.666, -0.165], [-1.748, -1.785, -1.251], [-0.689, 0.259, 1.473], [-0.086, 0.186, -0.022], [0.226, 0.174, 0.286]]}

CP(C)[C@H](O)/C=C/C(=O)OC(F)(F)F

Energy above the relaxed shape: 1006 zJ

{"atoms": ["C", "P", "C", "C", "O", "C", "C", "C", "O", "O", "C", "F", "F", "F", "H", "H", "H", "H", "H", "H", "H", "H", "H", "H"],
 "positions": [[-74.2, -313.0, 72.4], [8.9, -276.8, -85.4], [150.6, -204.1, -42.0], [-106.3, -97.9, -135.8], [-50.5, -45.0, -267.3], [-84.5, 1.6, -29.3], [-24.1, 109.0, -52.9], [-2.4, 215.6, 55.5], [-52.5, 201.0, 188.1], [58.5, 330.9, 17.4], [84.5, 415.4, 113.9], [135.0, 514.0, 51.4], [-37.4, 481.9, 177.6], [155.6, 376.9, 214.5], [-193.9, -339.9, 53.0], [-23.3, -402.8, 108.3], [-59.3, -241.2, 142.0], [227.3, -286.0, -5.5], [201.7, -135.9, -105.6], [132.6, -130.8, 44.4], [-202.9, -132.9, -132.0], [-61.2, -131.9, -314.4], [-120.5, -12.3, 73.5], [5.8, 129.2, -129.0]],
 "forces": [[-4.202, -5.04, -3.912], [-9.12, -0.295, -5.021], [7.847, 2.826, 7.482], [7.416, 0.245, 0.344], [-3.011, -4.786, 2.946], [-4.399, -7.183, 2.181], [-4.021, 4.594, 24.995], [-6.477, -4.539, 10.816], [5.292, 1.353, -13.103], [-1.941, -5.151, -0.697], [-5.571, 6.062, 4.482], [2.973, 3.423, -0.794], [3.943, -3.599, -2.585], [0.666, -0.88, -0.069], [5.273, 1.237, 0.947], [-0.599, -0.269, 0.166], [0.08, 3.902, 3.544], [-2.158, 2.651, -1.025], [0.397, -0.09, -2.203], [0.606, -1.911, -0.828], [-3.695, -1.197, -1.228], [0.776, 2.443, -0.183], [-0.14, -0.646, -0.823], [10.063, 6.852, -25.435]]}